**Proton affinities, calculated (gas phase, 298.15 K, ±0.5 kcal/mol)**

**N#CC1CCCC(C2CC2)C1**

ion formed: atom; proton affinity (kcal/mol)
[NH+]#CC1CCCC(C2CC2)C1: N; 195.7

**N#Cc1cccnn1**

N#Cc1ccc[nH+]n1: N; 205.5
N#Cc1cccn[nH+]1: N; 204.3
[NH+]#Cc1cccnn1: N; 184.6

**COC(=O)N1CCN(C2CC2)CC1**

COC(=O)N1CC[NH+](C2CC2)CC1: N; 226.1
COC(=[OH+])N1CCN(C2CC2)CC1: O; 212.4
C[OH+]C(=O)N1CCN(C2CC2)CC1: O; 185.5

**C=NC(=O)C[SiH3]**

C=[NH+]C(=O)C[SiH3]: N; 208.8
C=NC(=[OH+])C[SiH3]: O; 203.1

**CSc1ccnc(SC)c1**

CSc1cc[nH+]c(SC)c1: N; 228.8
CSc1ccnc([SH+]C)c1: S; 201.8
CSc1cc([SH+]C)ccn1: S; 194.3

**CC(C)C=CC(C=O)CC#N**

CC(C)C=CC(C=O)CC#[NH+]: N; 195.2
CC(C)C=CC(C=[OH+])CC#N: O; 187.5

**CC(N)CCc1ccccc1**

CC([NH3+])CCc1ccccc1: N; 229.7

**NNC1OCNCC1[N+](=O)[O-]**

NNC1OC[NH2+]CC1[N+](=O)[O-]: N; 216.7
N[NH2+]C1OCNCC1[N+](=O)[O-]: N; 213.4
[NH3+]NC1OCNCC1[N+](=O)[O-]: N; 211.0

**CC(C)(C)CNC(=O)c1cccc(F)c1**

CC(C)(C)CNC(=[OH+])c1cccc(F)c1: O; 217.1